# Bond dissociation enthalpy by substituent, computed (isolated molecules, 298.15 K, ±0.03 eV)

substituent: molecule, product, bond dissociation enthalpy (eV)
- methyl: Cc1cccc(NCC(N)=O)c1, Cc1cccc([N]CC(N)=O)c1 + [H], 3.782
- ethyl: CCc1cccc(NCC(N)=O)c1, CCc1cccc([N]CC(N)=O)c1 + [H], 3.787
- tert-butyl: CC(C)(C)c1cccc(NCC(N)=O)c1, CC(C)(C)c1cccc([N]CC(N)=O)c1 + [H], 3.788
- dimethylamino: CN(C)c1cccc(NCC(N)=O)c1, CN(C)c1cccc([N]CC(N)=O)c1 + [H], 3.792
- phenyl: NC(=O)CNc1cccc(-c2ccccc2)c1, NC(=O)C[N]c1cccc(-c2ccccc2)c1 + [H], 3.800
- acetoxy: CC(=O)Oc1cccc(NCC(N)=O)c1, CC(=O)Oc1cccc([N]CC(N)=O)c1 + [H], 3.811
- bromo: NC(=O)CNc1cccc(Br)c1, NC(=O)C[N]c1cccc(Br)c1 + [H], 3.830
- carbamoyl: NC(=O)CNc1cccc(C(N)=O)c1, NC(=O)C[N]c1cccc(C(N)=O)c1 + [H], 3.833
- formyl: NC(=O)CNc1cccc(C=O)c1, NC(=O)C[N]c1cccc(C=O)c1 + [H], 3.842
- methylthio: CSc1cccc(NCC(N)=O)c1, CSc1cccc([N]CC(N)=O)c1 + [H], 3.875
- benzyl: NC(=O)CNc1cccc(Cc2ccccc2)c1, NC(=O)C[N]c1cccc(Cc2ccccc2)c1 + [H], 3.909
- methylsulfonyl: CS(=O)(=O)c1cccc(NCC(N)=O)c1, CS(=O)(=O)c1cccc([N]CC(N)=O)c1 + [H], 3.959